Bond strengths, computed (isolated molecules, 298.15 K, some bonds left out, ±0.02 eV):

O=C(O)C(N[N+](=O)[O-])Oc1ccccc1:

{"bond": "C-H", "radicals_formed": "O=C(O)C(N[N+](=O)[O-])Oc1cc[c]cc1 + hydrogen atom ([H])", "bond_dissociation_enthalpy_ev": 4.924}
{"bond": "C-H", "radicals_formed": "O=C(O)C(N[N+](=O)[O-])Oc1c[c]ccc1 + hydrogen atom ([H])", "bond_dissociation_enthalpy_ev": 4.895}
{"bond": "C-H", "radicals_formed": "O=C(O)C(N[N+](=O)[O-])Oc1[c]cccc1 + hydrogen atom ([H])", "bond_dissociation_enthalpy_ev": 4.890}
{"bond": "C-O", "radicals_formed": "O=[C]C(N[N+](=O)[O-])Oc1ccccc1 + hydroxyl radical ([OH])", "bond_dissociation_enthalpy_ev": 4.801}
{"bond": "N-H", "radicals_formed": "O=C(O)C([N][N+](=O)[O-])Oc1ccccc1 + hydrogen atom ([H])", "bond_dissociation_enthalpy_ev": 4.532}
{"bond": "C-O", "radicals_formed": "[O]C(N[N+](=O)[O-])C(=O)O + phenyl radical ([c]1ccccc1)", "bond_dissociation_enthalpy_ev": 4.424}
{"bond": "C-H", "radicals_formed": "O=C(O)[C](N[N+](=O)[O-])Oc1ccccc1 + hydrogen atom ([H])", "bond_dissociation_enthalpy_ev": 3.846}
{"bond": "C-C", "radicals_formed": "O=[C]O + O=[N+]([O-])N[CH]Oc1ccccc1", "bond_dissociation_enthalpy_ev": 3.650}
{"bond": "C-N", "radicals_formed": "O=C(O)[CH]Oc1ccccc1 + [NH][N+](=O)[O-]", "bond_dissociation_enthalpy_ev": 3.441}
{"bond": "C-O", "radicals_formed": "O=C(O)[CH]N[N+](=O)[O-] + phenoxy radical ([O]c1ccccc1)", "bond_dissociation_enthalpy_ev": 2.212}
{"bond": "N-N", "radicals_formed": "[NH]C(Oc1ccccc1)C(=O)O + O=[N+][O-]", "bond_dissociation_enthalpy_ev": 2.067}

CN(C)c1ccc2c(N(C)C)c[nH]c2c1:

{"bond": "C-H", "radicals_formed": "CN(C)c1[c]c2[nH]cc(N(C)C)c2cc1 + hydrogen atom ([H])", "bond_dissociation_enthalpy_ev": 4.877}
{"bond": "C-H", "radicals_formed": "CN(C)c1c[c]c2c(N(C)C)c[nH]c2c1 + hydrogen atom ([H])", "bond_dissociation_enthalpy_ev": 4.858}
{"bond": "C-H", "radicals_formed": "CN(C)c1[c]cc2c(N(C)C)c[nH]c2c1 + hydrogen atom ([H])", "bond_dissociation_enthalpy_ev": 4.822}
{"bond": "C-H", "radicals_formed": "CN(C)c1ccc2c(N(C)C)[c][nH]c2c1 + hydrogen atom ([H])", "bond_dissociation_enthalpy_ev": 4.705}
{"bond": "C-N", "radicals_formed": "CN(C)c1ccc2[c]c[nH]c2c1 + C[N]C", "bond_dissociation_enthalpy_ev": 4.301}
{"bond": "C-N", "radicals_formed": "C[N]C + CN(C)c1c[nH]c2c[c]ccc12", "bond_dissociation_enthalpy_ev": 4.050}
{"bond": "C-H", "radicals_formed": "[CH2]N(C)c1c[nH]c2cc(N(C)C)ccc12 + hydrogen atom ([H])", "bond_dissociation_enthalpy_ev": 3.978}
{"bond": "C-H", "radicals_formed": "[CH2]N(C)c1ccc2c(N(C)C)c[nH]c2c1 + hydrogen atom ([H])", "bond_dissociation_enthalpy_ev": 3.885}
{"bond": "N-H", "radicals_formed": "CN(C)C1=C[N]c2cc(N(C)C)ccc21 + hydrogen atom ([H])", "bond_dissociation_enthalpy_ev": 3.408}
{"bond": "C-N", "radicals_formed": "methyl radical ([CH3]) + C[N]c1ccc2c(N(C)C)c[nH]c2c1", "bond_dissociation_enthalpy_ev": 2.890}
{"bond": "C-N", "radicals_formed": "C[N]c1c[nH]c2cc(N(C)C)ccc12 + methyl radical ([CH3])", "bond_dissociation_enthalpy_ev": 2.772}

CCNC(=O)COP(=O)(OC)OC:

{"bond": "O-P", "radicals_formed": "CCNC(=O)CO[P](=O)OC + methoxy radical (C[O])", "bond_dissociation_enthalpy_ev": 4.950}
{"bond": "O-P", "radicals_formed": "CCNC(=O)C[O] + CO[P](=O)OC", "bond_dissociation_enthalpy_ev": 4.894}
{"bond": "N-H", "radicals_formed": "CC[N]C(=O)COP(=O)(OC)OC + hydrogen atom ([H])", "bond_dissociation_enthalpy_ev": 4.784}
{"bond": "C-H", "radicals_formed": "[CH2]CNC(=O)COP(=O)(OC)OC + hydrogen atom ([H])", "bond_dissociation_enthalpy_ev": 4.452}
{"bond": "C-H", "radicals_formed": "[CH2]OP(=O)(OC)OCC(=O)NCC + hydrogen atom ([H])", "bond_dissociation_enthalpy_ev": 4.356}
{"bond": "C-N", "radicals_formed": "CC[NH] + COP(=O)(OC)OC[C]=O", "bond_dissociation_enthalpy_ev": 4.353}
{"bond": "C-N", "radicals_formed": "ethyl radical ([CH2]C) + COP(=O)(OC)OCC([NH])=O", "bond_dissociation_enthalpy_ev": 4.279}
{"bond": "C-H", "radicals_formed": "CCNC(=O)[CH]OP(=O)(OC)OC + hydrogen atom ([H])", "bond_dissociation_enthalpy_ev": 4.120}
{"bond": "C-H", "radicals_formed": "C[CH]NC(=O)COP(=O)(OC)OC + hydrogen atom ([H])", "bond_dissociation_enthalpy_ev": 4.082}
{"bond": "C-O", "radicals_formed": "CCNC(=O)COP([O])(=O)OC + methyl radical ([CH3])", "bond_dissociation_enthalpy_ev": 4.075}
{"bond": "C-O", "radicals_formed": "[CH2]C(=O)NCC + COP([O])(=O)OC", "bond_dissociation_enthalpy_ev": 3.886}
{"bond": "C-C", "radicals_formed": "CCN[C]=O + [CH2]OP(=O)(OC)OC", "bond_dissociation_enthalpy_ev": 3.869}
{"bond": "C-C", "radicals_formed": "methyl radical ([CH3]) + [CH2]NC(=O)COP(=O)(OC)OC", "bond_dissociation_enthalpy_ev": 3.626}

N#CCC#Cc1ccc(C#N)cc1:

{"bond": "C-C", "radicals_formed": "[C]#CCC#N + N#Cc1cc[c]cc1", "bond_dissociation_enthalpy_ev": 6.093}
{"bond": "C-C", "radicals_formed": "N#CCC#Cc1cc[c]cc1 + [C]#N", "bond_dissociation_enthalpy_ev": 5.776}
{"bond": "C-H", "radicals_formed": "N#CCC#Cc1c[c]c(C#N)cc1 + hydrogen atom ([H])", "bond_dissociation_enthalpy_ev": 4.978}
{"bond": "C-H", "radicals_formed": "N#CCC#Cc1[c]cc(C#N)cc1 + hydrogen atom ([H])", "bond_dissociation_enthalpy_ev": 4.967}
{"bond": "C-C", "radicals_formed": "[CH2]C#N + [C]#Cc1ccc(C#N)cc1", "bond_dissociation_enthalpy_ev": 4.888}
{"bond": "C-C", "radicals_formed": "[C]#N + [CH2]C#Cc1ccc(C#N)cc1", "bond_dissociation_enthalpy_ev": 4.417}
{"bond": "C-H", "radicals_formed": "N#C[CH]C#Cc1ccc(C#N)cc1 + hydrogen atom ([H])", "bond_dissociation_enthalpy_ev": 3.524}

NC(=O)Nc1ccc(F)c2ncc(C=NO)nc12:

{"bond": "C-F", "radicals_formed": "NC(=O)Nc1cc[c]c2ncc(C=NO)nc12 + fluorine atom ([F])", "bond_dissociation_enthalpy_ev": 5.427}
{"bond": "C-H", "radicals_formed": "NC(=O)Nc1c[c]c(F)c2ncc(C=NO)nc12 + hydrogen atom ([H])", "bond_dissociation_enthalpy_ev": 4.992}
{"bond": "C-H", "radicals_formed": "NC(=O)Nc1[c]cc(F)c2ncc(C=NO)nc12 + hydrogen atom ([H])", "bond_dissociation_enthalpy_ev": 4.966}
{"bond": "C-N", "radicals_formed": "[NH]C(N)=O + ON=Cc1cnc2c(F)cc[c]c2n1", "bond_dissociation_enthalpy_ev": 4.843}
{"bond": "C-C", "radicals_formed": "NC(=O)Nc1ccc(F)c2nc[c]nc12 + [CH]=NO", "bond_dissociation_enthalpy_ev": 4.680}
{"bond": "C-H", "radicals_formed": "NC(=O)Nc1ccc(F)c2n[c]c(C=NO)nc12 + hydrogen atom ([H])", "bond_dissociation_enthalpy_ev": 4.669}
{"bond": "N-H", "radicals_formed": "[NH]C(=O)Nc1ccc(F)c2ncc(C=NO)nc12 + hydrogen atom ([H])", "bond_dissociation_enthalpy_ev": 4.644}
{"bond": "C-H", "radicals_formed": "NC(=O)Nc1ccc(F)c2ncc([C]=NO)nc12 + hydrogen atom ([H])", "bond_dissociation_enthalpy_ev": 4.581}
{"bond": "C-N", "radicals_formed": "amino radical ([NH2]) + O=[C]Nc1ccc(F)c2ncc(C=NO)nc12", "bond_dissociation_enthalpy_ev": 4.220}
{"bond": "N-H", "radicals_formed": "NC(=O)[N]c1ccc(F)c2ncc(C=NO)nc12 + hydrogen atom ([H])", "bond_dissociation_enthalpy_ev": 4.146}
{"bond": "O-H", "radicals_formed": "NC(=O)Nc1ccc(F)c2ncc(C=N[O])nc12 + hydrogen atom ([H])", "bond_dissociation_enthalpy_ev": 3.598}
{"bond": "C-N", "radicals_formed": "N[C]=O + [NH]c1ccc(F)c2ncc(C=NO)nc12", "bond_dissociation_enthalpy_ev": 3.487}
{"bond": "N-O", "radicals_formed": "[N]=Cc1cnc2c(F)ccc(NC(N)=O)c2n1 + hydroxyl radical ([OH])", "bond_dissociation_enthalpy_ev": 2.777}

O=C(O)CCOCOCC(=O)O:

{"bond": "O-H", "radicals_formed": "[O]C(=O)COCOCCC(=O)O + hydrogen atom ([H])", "bond_dissociation_enthalpy_ev": 4.784}
{"bond": "C-O", "radicals_formed": "O=[C]CCOCOCC(=O)O + hydroxyl radical ([OH])", "bond_dissociation_enthalpy_ev": 4.759}
{"bond": "O-H", "radicals_formed": "[O]C(=O)CCOCOCC(=O)O + hydrogen atom ([H])", "bond_dissociation_enthalpy_ev": 4.743}
{"bond": "C-O", "radicals_formed": "O=[C]COCOCCC(=O)O + hydroxyl radical ([OH])", "bond_dissociation_enthalpy_ev": 4.713}
{"bond": "C-H", "radicals_formed": "O=C(O)CCO[CH]OCC(=O)O + hydrogen atom ([H])", "bond_dissociation_enthalpy_ev": 4.284}
{"bond": "C-H", "radicals_formed": "O=C(O)C[CH]OCOCC(=O)O + hydrogen atom ([H])", "bond_dissociation_enthalpy_ev": 4.231}
{"bond": "C-H", "radicals_formed": "O=C(O)[CH]COCOCC(=O)O + hydrogen atom ([H])", "bond_dissociation_enthalpy_ev": 4.156}
{"bond": "C-C", "radicals_formed": "O=[C]O + [CH2]COCOCC(=O)O", "bond_dissociation_enthalpy_ev": 4.070}
{"bond": "C-O", "radicals_formed": "[O]CCC(=O)O + [CH2]OCC(=O)O", "bond_dissociation_enthalpy_ev": 3.956}
{"bond": "C-O", "radicals_formed": "[CH2]OCCC(=O)O + [O]CC(=O)O", "bond_dissociation_enthalpy_ev": 3.941}
{"bond": "C-H", "radicals_formed": "O=C(O)[CH]OCOCCC(=O)O + hydrogen atom ([H])", "bond_dissociation_enthalpy_ev": 3.903}
{"bond": "C-C", "radicals_formed": "[CH2]OCOCCC(=O)O + O=[C]O", "bond_dissociation_enthalpy_ev": 3.830}
{"bond": "C-O", "radicals_formed": "[CH2]CC(=O)O + [O]COCC(=O)O", "bond_dissociation_enthalpy_ev": 3.686}
{"bond": "C-C", "radicals_formed": "[CH2]C(=O)O + [CH2]OCOCC(=O)O", "bond_dissociation_enthalpy_ev": 3.665}
{"bond": "C-O", "radicals_formed": "[O]COCCC(=O)O + [CH2]C(=O)O", "bond_dissociation_enthalpy_ev": 3.434}

COS(=O)(=O)OCC(F)(F)F:

{"bond": "C-F", "radicals_formed": "COS(=O)(=O)OC[C](F)F + fluorine atom ([F])", "bond_dissociation_enthalpy_ev": 5.477}
{"bond": "C-H", "radicals_formed": "[CH2]OS(=O)(=O)OCC(F)(F)F + hydrogen atom ([H])", "bond_dissociation_enthalpy_ev": 4.433}
{"bond": "C-H", "radicals_formed": "COS(=O)(=O)O[CH]C(F)(F)F + hydrogen atom ([H])", "bond_dissociation_enthalpy_ev": 4.397}
{"bond": "C-C", "radicals_formed": "[CH2]OS(=O)(=O)OC + F[C](F)F", "bond_dissociation_enthalpy_ev": 4.198}
{"bond": "C-O", "radicals_formed": "methyl radical ([CH3]) + [O]S(=O)(=O)OCC(F)(F)F", "bond_dissociation_enthalpy_ev": 3.873}
{"bond": "C-O", "radicals_formed": "COS([O])(=O)=O + [CH2]C(F)(F)F", "bond_dissociation_enthalpy_ev": 3.745}
{"bond": "O-S", "radicals_formed": "methoxy radical (C[O]) + O=[S](=O)OCC(F)(F)F", "bond_dissociation_enthalpy_ev": 3.696}
{"bond": "O-S", "radicals_formed": "CO[S](=O)=O + [O]CC(F)(F)F", "bond_dissociation_enthalpy_ev": 3.607}

CC(=O)COC(=O)C[Si](C)(C)C:

{"bond": "C-H", "radicals_formed": "[CH2][Si](C)(C)CC(=O)OCC(C)=O + hydrogen atom ([H])", "bond_dissociation_enthalpy_ev": 4.402}
{"bond": "C-O", "radicals_formed": "CC(=O)C[O] + C[Si](C)(C)C[C]=O", "bond_dissociation_enthalpy_ev": 4.358}
{"bond": "C-H", "radicals_formed": "CC(=O)COC(=O)[CH][Si](C)(C)C + hydrogen atom ([H])", "bond_dissociation_enthalpy_ev": 4.267}
{"bond": "C-C", "radicals_formed": "CC(=O)CO[C]=O + [CH2][Si](C)(C)C", "bond_dissociation_enthalpy_ev": 4.248}
{"bond": "C-H", "radicals_formed": "[CH2]C(=O)COC(=O)C[Si](C)(C)C + hydrogen atom ([H])", "bond_dissociation_enthalpy_ev": 4.198}
{"bond": "C-Si", "radicals_formed": "CC(=O)COC(=O)C[Si](C)C + methyl radical ([CH3])", "bond_dissociation_enthalpy_ev": 4.100}
{"bond": "C-Si", "radicals_formed": "[CH2]C(=O)OCC(C)=O + C[Si](C)C", "bond_dissociation_enthalpy_ev": 4.001}
{"bond": "C-H", "radicals_formed": "CC(=O)[CH]OC(=O)C[Si](C)(C)C + hydrogen atom ([H])", "bond_dissociation_enthalpy_ev": 3.924}
{"bond": "C-C", "radicals_formed": "methyl radical ([CH3]) + C[Si](C)(C)CC(=O)OC[C]=O", "bond_dissociation_enthalpy_ev": 3.728}
{"bond": "C-C", "radicals_formed": "acetyl radical (C[C]=O) + [CH2]OC(=O)C[Si](C)(C)C", "bond_dissociation_enthalpy_ev": 3.607}
{"bond": "C-O", "radicals_formed": "[CH2]C(C)=O + C[Si](C)(C)CC([O])=O", "bond_dissociation_enthalpy_ev": 3.581}